**Reaction enthalpies from bond strengths (computed, isolated molecules, 298.15 K, bond dissociation enthalpies in kJ/mol, machine-learned potential, ±2 kJ/mol)**

C=CC=CC=CC(=O)O + BrBr (bromine) → O=C(O)C=CBr + C=CC=CBr; broken C-C in C=CC=CC=CC(=O)O 504, Br-Br in BrBr (bromine) 192; formed C-Br in O=C(O)C=CBr 337, C-Br in C=CC=CBr 340; ΔH 696 - 677 = 19 kJ/mol